Calculated enthalpies of homolysis (gas phase, 298.15 K, some bonds left out, ±1.9 kJ/mol)

CS(=O)CBS

bond: radicals formed; enthalpy of homolysis (kJ/mol)
C-S: C[S]=O + [CH2]BS; 204
C-S: methyl radical, [CH3] + O=[S]CBS; 230
S-H: CS(=O)CB[S] + hydrogen atom, [H]; 349
C-H: CS(=O)[CH]BS + hydrogen atom, [H]; 379
C-H: [CH2]S(=O)CBS + hydrogen atom, [H]; 423
B-H: CS(=O)C[B]S + hydrogen atom, [H]; 429
C-B: [CH2]S(C)=O + [BH]S; 432
B-S: [BH]CS(C)=O + sulfanyl radical, [SH]; 474

CSCBOC(F)(F)F

C-S: C[S] + [CH2]BOC(F)(F)F; 285
C-S: methyl radical, [CH3] + FC(F)(F)OBC[S]; 313
C-H: CS[CH]BOC(F)(F)F + hydrogen atom, [H]; 342
C-H: [CH2]SCBOC(F)(F)F + hydrogen atom, [H]; 398
C-O: CSCB[O] + F[C](F)F; 400
C-B: [CH2]SC + [BH]OC(F)(F)F; 422
B-H: CSC[B]OC(F)(F)F + hydrogen atom, [H]; 450
C-F: CSCBO[C](F)F + fluorine atom, [F]; 536

CSCB[Si](C)(C)C

C-S: C[S] + [CH2]B[Si](C)(C)C; 266
C-S: methyl radical, [CH3] + C[Si](C)(C)BC[S]; 302
C-H: CS[CH]B[Si](C)(C)C + hydrogen atom, [H]; 311
C-Si: CSCB[Si](C)C + methyl radical, [CH3]; 320
C-B: [CH2]SC + [BH][Si](C)(C)C; 382

C[Si](C)(C)CBCO

C-H: C[Si](C)(C)CB[CH]O + hydrogen atom, [H]; 331
C-O: [CH2]BC[Si](C)(C)C + hydroxyl radical, [OH]; 359
C-Si: C[Si](C)C + [CH2]BCO; 376
C-Si: methyl radical, [CH3] + C[Si](C)CBCO; 385
C-B: [BH]C[Si](C)(C)C + [CH2]O; 411
C-H: C[Si](C)(C)[CH]BCO + hydrogen atom, [H]; 415
O-H: C[Si](C)(C)CBC[O] + hydrogen atom, [H]; 419
C-H: [CH2][Si](C)(C)CBCO + hydrogen atom, [H]; 423
B-H: C[Si](C)(C)C[B]CO + hydrogen atom, [H]; 437
C-B: [CH2][Si](C)(C)C + [BH]CO; 452

FBCCF

C-C: [CH2]BF + [CH2]F; 356
C-H: FB[CH]CF + hydrogen atom, [H]; 392
C-H: FBC[CH]F + hydrogen atom, [H]; 414
C-B: [BH]F + [CH2]CF; 438
B-H: F[B]CCF + hydrogen atom, [H]; 440
C-F: [CH2]CBF + fluorine atom, [F]; 471
B-F: fluorine atom, [F] + [BH]CCF; 710

FCBCOC(F)(F)F

C-H: FCB[CH]OC(F)(F)F + hydrogen atom, [H]; 358
C-H: F[CH]BCOC(F)(F)F + hydrogen atom, [H]; 359
C-O: [CH2]BCF + [O]C(F)(F)F; 372
C-F: fluorine atom, [F] + [CH2]BCOC(F)(F)F; 422
C-O: [O]CBCF + F[C](F)F; 427
C-B: [CH2]F + [BH]COC(F)(F)F; 433
C-B: [BH]CF + [CH2]OC(F)(F)F; 433
B-H: FC[B]COC(F)(F)F + hydrogen atom, [H]; 442
C-F: FCBCO[C](F)F + fluorine atom, [F]; 538